Reaction thermochemistry (computed, gas phase, 298.15 K, ±3 kJ/mol)

reaction,type,ΔH (kJ/mol)
CC(=O)OC(CC#N)CS(C)=O + chlorine (ClCl) -> CC(=O)OC(CS(C)=O)C(Cl)C#N + hydrogen chloride (Cl),chlorination of a saturated carbon,-95
c1cc2c(s1)CC1CCOC1CO2 + chlorine (ClCl) -> Clc1csc2c1OCC1OCCC1C2 + hydrogen chloride (Cl),chlorination of the aromatic ring,-113
CC(=O)N=C[Si](C)(C)C + chlorine (ClCl) -> C[Si](C)(C)C=NC(=O)CCl + hydrogen chloride (Cl),chlorination of a saturated carbon,-103
CC(=O)NC1CC(C(C)=O)C(=O)O1 + chlorine (ClCl) -> CC(=O)C1CC(NC(=O)CCl)OC1=O + hydrogen chloride (Cl),chlorination of a saturated carbon,-101
C#Cc1nnc(COC(=O)NC2CCCSC2)n1C#N + methane (C) -> acetylene (C#C) + Cc1nnc(COC(=O)NC2CCCSC2)n1C#N,exchange of groups with methane,-1
CC(=O)OC(F)Cc1ccccc1 + water (O) -> acetic acid (CC(=O)O) + OC(F)Cc1ccccc1,hydrolysis of the C(=O)-O bond,-3